**Conformers (calculated, isolated molecules, atoms numbered as in the SMILES, hydrogens last, ±0.1 kcal/mol)**

**C1C[C@H]2C[C@H](CSc3nnn[nH]3)CC[C@H]2S1**

conformer: shape | energy above the lowest (kcal/mol)
- 1: C4-C5-C6-S7 172°; C5-C6-S7-C8 -76°; C6-S7-C8-N9 -3°; C2 on C3 axial; C6 on C5 equatorial; S16 on C15 equatorial | 0.00
- 2: C4-C5-C6-S7 66°; C5-C6-S7-C8 -97°; C6-S7-C8-N9 -6°; C2 on C3 axial; C6 on C5 equatorial; S16 on C15 equatorial | 0.98
- 3: C4-C5-C6-S7 -62°; C5-C6-S7-C8 -97°; C6-S7-C8-N9 -5°; C2 on C3 axial; C6 on C5 equatorial; S16 on C15 equatorial | 1.35
- 4: C4-C5-C6-S7 174°; C5-C6-S7-C8 -174°; C6-S7-C8-N9 0°; C2 on C3 axial; C6 on C5 equatorial; S16 on C15 equatorial | 1.56
- 5: C4-C5-C6-S7 172°; C5-C6-S7-C8 179°; C6-S7-C8-N9 1°; C2 on C3 axial; C6 on C5 equatorial; S16 on C15 equatorial | 1.60

**C1C[C@H]2C[C@H](CSc3nnn[nH]3)CC[C@@H]2S1**

- 1: C4-C5-C6-S7 169°; C5-C6-S7-C8 -76°; C6-S7-C8-N9 -5°; C2 on C3 equatorial; C6 on C5 axial; S16 on C15 equatorial | 0.00
- 2: C4-C5-C6-S7 61°; C5-C6-S7-C8 75°; C6-S7-C8-N9 4°; C2 on C3 equatorial; C6 on C5 axial; S16 on C15 equatorial | 0.14
- 3: C4-C5-C6-S7 165°; C5-C6-S7-C8 101°; C6-S7-C8-N9 6°; C2 on C3 equatorial; C6 on C5 axial; S16 on C15 equatorial | 0.85
- 4: C4-C5-C6-S7 170°; C5-C6-S7-C8 -178°; C6-S7-C8-N9 -2°; C2 on C3 equatorial; C6 on C5 axial; S16 on C15 equatorial | 1.31
- 5: C4-C5-C6-S7 56°; C5-C6-S7-C8 172°; C6-S7-C8-N9 -2°; C2 on C3 equatorial; C6 on C5 axial; S16 on C15 equatorial | 1.31

**C1C[C@H]2C[C@@H](CSc3nnn[nH]3)CC[C@H]2S1**

- 1: C4-C5-C6-S7 64°; C5-C6-S7-C8 -94°; C6-S7-C8-N9 -11°; C2 on C3 equatorial; C6 on C5 equatorial; S16 on C15 axial | 0.00
- 2: C4-C5-C6-S7 63°; C5-C6-S7-C8 89°; C6-S7-C8-N9 26°; C2 on C3 equatorial; C6 on C5 equatorial; S16 on C15 axial | 0.45
- 3: C4-C5-C6-S7 -173°; C5-C6-S7-C8 -96°; C6-S7-C8-N9 -10°; C2 on C3 equatorial; C6 on C5 equatorial; S16 on C15 axial | 0.67
- 4: C4-C5-C6-S7 -172°; C5-C6-S7-C8 179°; C6-S7-C8-N9 -1°; C2 on C3 equatorial; C6 on C5 equatorial; S16 on C15 axial | 0.78
- 5: C4-C5-C6-S7 62°; C5-C6-S7-C8 -90°; C6-S7-C8-N9 105°; C2 on C3 equatorial; C6 on C5 equatorial; S16 on C15 axial | 2.81

**C1C[C@H]2C[C@H](/N=N/c3nnno3)[C@@H]2CN1**

- 1: C4-C5-N6-N7 134°; N6-N7-C8-N9 -179°; C4 on C3 equatorial; C5 on C13 equatorial | 0.00
- 2: C4-C5-N6-N7 139°; N6-N7-C8-N9 -43°; C4 on C3 equatorial; C5 on C13 equatorial | 0.28
- 3: C4-C5-N6-N7 135°; N6-N7-C8-N9 179°; C4 on C3 equatorial; C5 on C13 equatorial | 0.40

**C1C[C@H]2C[C@H](/N=N/c3nnsn3)SC[C@@H]2N1**

- 1: C4-C5-N6-N7 126°; N6-N7-C8-N9 -29°; C2 on C3 equatorial; N6 on C5 axial; N16 on C15 equatorial | 0.00
- 2: C4-C5-N6-N7 119°; N6-N7-C8-N9 27°; C2 on C3 equatorial; N6 on C5 axial; N16 on C15 equatorial | 0.01
- 3: C4-C5-N6-N7 -108°; N6-N7-C8-N9 -144°; C2 on C3 equatorial; N6 on C5 axial; N16 on C15 equatorial | 0.73
- 4: C4-C5-N6-N7 -112°; N6-N7-C8-N9 32°; C2 on C3 equatorial; N6 on C5 axial; N16 on C15 equatorial | 1.15
- 5: C4-C5-N6-N7 120°; N6-N7-C8-N9 -16° | 7.80

**C1C[C@H]2C[C@@H](/N=N/c3nnsn3)SC[C@H]2N1**

- 1: C4-C5-N6-N7 -117°; N6-N7-C8-N9 -34°; C2 on C3 axial; N6 on C5 axial; N16 on C15 equatorial | 0.00
- 2: C4-C5-N6-N7 -121°; N6-N7-C8-N9 6°; C2 on C3 axial; N6 on C5 axial; N16 on C15 equatorial | 0.19
- 3: C4-C5-N6-N7 -127°; N6-N7-C8-N9 153° | 0.42
- 4: C4-C5-N6-N7 -113°; N6-N7-C8-N9 161°; C2 on C3 equatorial; N6 on C5 equatorial; N16 on C15 axial | 0.49
- 5: C4-C5-N6-N7 -124°; N6-N7-C8-N9 -33° | 0.54